Calculated bond dissociation enthalpy by substituent (isolated molecules, 298.15 K, ±0.02 eV):

substituent	molecule	product	bond dissociation enthalpy (eV)
methylthio	CSc1ncccc1C(=O)O	CSc1ncc[c]c1C(=O)O + [H]	4.903
amino	Nc1ncccc1C(=O)O	Nc1ncc[c]c1C(=O)O + [H]	4.903
acetamido	CC(=O)Nc1ncccc1C(=O)O	CC(=O)Nc1ncc[c]c1C(=O)O + [H]	4.905
ethynyl	C#Cc1ncccc1C(=O)O	C#Cc1ncc[c]c1C(=O)O + [H]	4.911
mercapto	O=C(O)c1cccnc1S	O=C(O)c1[c]ccnc1S + [H]	4.913
chloro	O=C(O)c1cccnc1Cl	O=C(O)c1[c]ccnc1Cl + [H]	4.914
hydroxymethyl	O=C(O)c1cccnc1CO	O=C(O)c1[c]ccnc1CO + [H]	4.917
methoxycarbonyl	COC(=O)c1ncccc1C(=O)O	COC(=O)c1ncc[c]c1C(=O)O + [H]	4.918
acetoxy	CC(=O)Oc1ncccc1C(=O)O	CC(=O)Oc1ncc[c]c1C(=O)O + [H]	4.925
cyano	N#Cc1ncccc1C(=O)O	N#Cc1ncc[c]c1C(=O)O + [H]	4.961
fluoro	O=C(O)c1cccnc1F	O=C(O)c1[c]ccnc1F + [H]	4.973
methoxy	COc1ncccc1C(=O)O	COc1ncc[c]c1C(=O)O + [H]	5.000